Computed heats of reaction (isolated molecules, 298.15 K, ±2 kJ/mol)

reaction	heat of reaction (kJ/mol)	ΔG (kJ/mol)
OCCC1C=COC1 = C=CC1C=COC1 + water, O	35.9	-11.4
OCCC1C=COC1 = O=CCC1C=COC1 + hydrogen, [H][H]	66.9	30.2